Reaction enthalpies from bond strengths, computed (isolated molecules, 298.15 K, bond dissociation enthalpies in kcal/mol, from a machine-learned potential, ±0.5 kcal/mol)

CC(Cl)CN + O -> CC(O)(Cl)CN + [H][H]; broken C-H in CC(Cl)CN 97.1, O-H in O 118.6; formed C-O in CC(O)(Cl)CN 101.2, H-H in [H][H] 104.1; ΔH 215.7 - 205.3 = 10.4 kcal/mol

CN(C)CN=CCCl + C -> CCN(C)C + N=CCCl; broken C-N in CN(C)CN=CCCl 70.5, C-H in C 104.7; formed C-C in CCN(C)C 81.2, N-H in N=CCCl 91.5; ΔH 175.2 - 172.7 = 2.5 kcal/mol

O=CC=COCCO + [H][H] -> CO + COC=CC=O; broken C-C in O=CC=COCCO 87.5, H-H in [H][H] 104.1; formed C-H in CO 96.0, C-H in COC=CC=O 99.6; ΔH 191.6 - 195.6 = -4.0 kcal/mol

N#Cc1cc(F)no1 + OO -> Oc1cc(F)no1 + N#CO; broken C-C in N#Cc1cc(F)no1 133.0, O-O in OO 50.1; formed C-O in Oc1cc(F)no1 119.8, C-O in N#CO 117.6; ΔH 183.1 - 237.4 = -54.3 kcal/mol